# Calculated tautomeric equilibria (isolated molecules, 298.15 K, ±1.5 kJ/mol)

{"tautomer_a": "C=C(O)OCOCCF", "tautomer_b": "CC(=O)OCOCCF", "delta_h_a_to_b_kj_per_mol": -104, "delta_g_a_to_b_kj_per_mol": -106}
{"tautomer_a": "OC=COC(F)(F)F", "tautomer_b": "O=CCOC(F)(F)F", "delta_h_a_to_b_kj_per_mol": -24, "delta_g_a_to_b_kj_per_mol": -27}
{"tautomer_a": "CC(O)=CSCC1CC1", "tautomer_b": "CC(=O)CSCC1CC1", "delta_h_a_to_b_kj_per_mol": -26, "delta_g_a_to_b_kj_per_mol": -27}
{"tautomer_a": "C=C(O)CSCC1CC1", "tautomer_b": "CC(=O)CSCC1CC1", "delta_h_a_to_b_kj_per_mol": -44, "delta_g_a_to_b_kj_per_mol": -47}
{"tautomer_a": "CC=NC=C(O)O", "tautomer_b": "CC=NCC(=O)O", "delta_h_a_to_b_kj_per_mol": -67, "delta_g_a_to_b_kj_per_mol": -67}
{"tautomer_a": "CC(C)(O)C=C(N)O", "tautomer_b": "CC(C)(O)CC(N)=O", "delta_h_a_to_b_kj_per_mol": -94, "delta_g_a_to_b_kj_per_mol": -96}
{"tautomer_a": "CC(C)(O)CC(=N)O", "tautomer_b": "CC(C)(O)CC(N)=O", "delta_h_a_to_b_kj_per_mol": -56, "delta_g_a_to_b_kj_per_mol": -57}
{"tautomer_a": "C#CC=C(C)O", "tautomer_b": "C#CCC(=C)O", "delta_h_a_to_b_kj_per_mol": 36, "delta_g_a_to_b_kj_per_mol": 36}
{"tautomer_a": "C#CCC(C)=O", "tautomer_b": "C#CCC(=C)O", "delta_h_a_to_b_kj_per_mol": 46, "delta_g_a_to_b_kj_per_mol": 49}
{"tautomer_a": "C=C(O)OCBC1CO1", "tautomer_b": "CC(=O)OCBC1CO1", "delta_h_a_to_b_kj_per_mol": -106, "delta_g_a_to_b_kj_per_mol": -109}
{"tautomer_a": "CSC=C(O)CCN", "tautomer_b": "CSCC(=O)CCN", "delta_h_a_to_b_kj_per_mol": -35, "delta_g_a_to_b_kj_per_mol": -38}
{"tautomer_a": "CSCC(O)=CCN", "tautomer_b": "CSCC(=O)CCN", "delta_h_a_to_b_kj_per_mol": -34, "delta_g_a_to_b_kj_per_mol": -36}
{"tautomer_a": "CCC=CCC(=N)O", "tautomer_b": "CCC=CCC(N)=O", "delta_h_a_to_b_kj_per_mol": -46, "delta_g_a_to_b_kj_per_mol": -48}
{"tautomer_a": "CCC=CC=C(N)O", "tautomer_b": "CCC=CCC(N)=O", "delta_h_a_to_b_kj_per_mol": -80, "delta_g_a_to_b_kj_per_mol": -80}
{"tautomer_a": "O=NC[N+](=O)[O-]", "tautomer_b": "O=[N+]([O-])C=NO", "delta_h_a_to_b_kj_per_mol": -52, "delta_g_a_to_b_kj_per_mol": -52}
{"tautomer_a": "[O-][N+](O)=C=NO", "tautomer_b": "O=[N+]([O-])C=NO", "delta_h_a_to_b_kj_per_mol": -160, "delta_g_a_to_b_kj_per_mol": -158}
{"tautomer_a": "O=NC=[N+]([O-])O", "tautomer_b": "O=[N+]([O-])C=NO", "delta_h_a_to_b_kj_per_mol": -73, "delta_g_a_to_b_kj_per_mol": -76}
{"tautomer_a": "C=CC(N)=C(O)NC", "tautomer_b": "C=CC(N)C(=O)NC", "delta_h_a_to_b_kj_per_mol": -69, "delta_g_a_to_b_kj_per_mol": -72}
{"tautomer_a": "C=CC(N)C(O)=NC", "tautomer_b": "C=CC(N)C(=O)NC", "delta_h_a_to_b_kj_per_mol": -57, "delta_g_a_to_b_kj_per_mol": -59}
{"tautomer_a": "C=CC(=N)C(O)NC", "tautomer_b": "C=CC(N)C(=O)NC", "delta_h_a_to_b_kj_per_mol": -83, "delta_g_a_to_b_kj_per_mol": -86}
{"tautomer_a": "O=c1cc(Cl)[nH][nH]1", "tautomer_b": "Oc1cc(Cl)[nH]n1", "delta_h_a_to_b_kj_per_mol": -26, "delta_g_a_to_b_kj_per_mol": -27}
{"tautomer_a": "OC1=NN=C(Cl)C1", "tautomer_b": "Oc1cc(Cl)[nH]n1", "delta_h_a_to_b_kj_per_mol": -55, "delta_g_a_to_b_kj_per_mol": -55}
{"tautomer_a": "Oc1cc(Cl)n[nH]1", "tautomer_b": "Oc1cc(Cl)[nH]n1", "delta_h_a_to_b_kj_per_mol": -10, "delta_g_a_to_b_kj_per_mol": -9}
{"tautomer_a": "O=C1CC(Cl)=NN1", "tautomer_b": "Oc1cc(Cl)[nH]n1", "delta_h_a_to_b_kj_per_mol": 1, "delta_g_a_to_b_kj_per_mol": 3}